**Calculated conformers (isolated molecules, atoms numbered as in the SMILES, hydrogens last, machine-learned potential, ±0.4 kJ/mol)**

O=C(Oc1ncnnc1CO)[C@@]1(CBr)CCc2ncnc(S)c2C1

conformer,shape,energy above the lowest (kJ/mol)
1,O1-C2-O3-C4 2°; C2-O3-C4-N5 103°; N8-C9-C10-O11 120°; C9-C10-O11-H28 139°; O1-C2-C12-C13 120°,0.00
2,O1-C2-O3-C4 7°; C2-O3-C4-N5 97°; N8-C9-C10-O11 4°; C9-C10-O11-H28 -6°; O1-C2-C12-C13 139°; hydrogen bond O11-H···N8 2.03 Å,0.78
3,O1-C2-O3-C4 -1°; C2-O3-C4-N5 89°; N8-C9-C10-O11 -122°; C9-C10-O11-H28 60°; O1-C2-C12-C13 -126°,1.55
4,O1-C2-O3-C4 -12°; C2-O3-C4-N5 -70°; N8-C9-C10-O11 115°; C9-C10-O11-H28 -66°; O1-C2-C12-C13 114°,5.86
5,O1-C2-O3-C4 -6°; C2-O3-C4-N5 111°; N8-C9-C10-O11 117°; C9-C10-O11-H28 -72°; O1-C2-C12-C13 23°,6.90

CC(=O)NCOC(=O)/C=C/B(O)O

conformer,shape,energy above the lowest (kJ/mol)
1,C1-C2-N4-C5 177°; C2-N4-C5-O6 -93°; N4-C5-O6-C7 -68°; C5-O6-C7-O8 2°; O6-C7-C9-C10 -180°,0.00
2,C1-C2-N4-C5 -173°; C2-N4-C5-O6 90°; N4-C5-O6-C7 69°; C5-O6-C7-O8 -2°; O6-C7-C9-C10 -180°,0.02
3,C1-C2-N4-C5 -176°; C2-N4-C5-O6 90°; N4-C5-O6-C7 67°; C5-O6-C7-O8 -1°; O6-C7-C9-C10 0°,1.29

CC(=O)NCOC(=O)/C=C\B(O)O

conformer,shape,energy above the lowest (kJ/mol)
1,C1-C2-N4-C5 176°; C2-N4-C5-O6 -85°; N4-C5-O6-C7 177°; C5-O6-C7-O8 2°; O6-C7-C9-C10 179°; hydrogen bond O13-H···O8 1.73 Å,0.00
2,C1-C2-N4-C5 17°; C2-N4-C5-O6 75°; N4-C5-O6-C7 72°; C5-O6-C7-O8 3°; O6-C7-C9-C10 7°,18.01
3,C1-C2-N4-C5 -177°; C2-N4-C5-O6 85°; N4-C5-O6-C7 -177°; C5-O6-C7-O8 -2°; O6-C7-C9-C10 177°,20.27

O=C(c1cc(CCCC2CCCC2)ccn1)c1ccns1

conformer,shape,energy above the lowest (kJ/mol)
1,O1-C2-C3-C4 0°; C4-C5-C6-C7 -75°; C5-C6-C7-C8 -65°; C6-C7-C8-C9 -178°; C7-C8-C9-C10 -63°,0.00
2,O1-C2-C3-C4 -1°; C4-C5-C6-C7 85°; C5-C6-C7-C8 -180°; C6-C7-C8-C9 177°; C7-C8-C9-C10 -179°,0.46
3,O1-C2-C3-C4 0°; C4-C5-C6-C7 -80°; C5-C6-C7-C8 179°; C6-C7-C8-C9 -180°; C7-C8-C9-C10 -179°,0.65
4,O1-C2-C3-C4 2°; C4-C5-C6-C7 -68°; C5-C6-C7-C8 -60°; C6-C7-C8-C9 -61°; C7-C8-C9-C10 -58°,10.82
5,O1-C2-C3-C4 8°; C4-C5-C6-C7 -61°; C5-C6-C7-C8 -58°; C6-C7-C8-C9 -59°; C7-C8-C9-C10 -59°,11.20

CC[C@@H]1C[N@@]1[Si](C)(C)C

conformer,shape,energy above the lowest (kJ/mol)
1,C1-C2-C3-C4 147°; C4-N5-Si6-C7 -81°,0.00
2,C1-C2-C3-C4 -89°; C4-N5-Si6-C7 157°,2.46
3,C1-C2-C3-C4 27°; C4-N5-Si6-C7 162°,4.74